Bond lengths and angles of COC[Si@@](C)(c1nnsc1C)[C@@H](S)OC, computed (isolated molecules, atoms numbered as in the SMILES, hydrogens last):

bond     length (Å)
C1-O2    1.413
O2-C3    1.421
C3-Si4   1.884
Si4-C5   1.858
Si4-C6   1.868
C6:N7    1.379
N7:N8    1.285
N8:S9    1.682
S9:C10   1.695
C10-C11  1.496
Si4-C12  1.888
C12-S13  1.823
C12-O14  1.412
O14-C15  1.417
C10:C6   1.378

angle       value (degrees)
C1-O2-C3    111.5
O2-C3-Si4   113.1
C3-Si4-C5   107.3
C3-Si4-C6   113.6
C3-Si4-C12  109.4
C5-Si4-C6   109.2
C5-Si4-C12  109.7
C6-Si4-C12  107.7
Si4-C6-N7   114.1
Si4-C6-C10  132.9
N7-C6-C10   113.0
C6-N7-N8    115.2
N7-N8-S9    110.6
N8-S9-C10   93.8